Bonds broken and formed (calculated, isolated molecules, 298.15 K, bond dissociation enthalpies in kcal/mol, from a machine-learned potential, ±0.5 kcal/mol)

C#CC(C)(C)CF + chlorine, ClCl -> CC(C)(Cl)CF + chloroacetylene, C#CCl: ΔH -14.5 kcal/mol
  broken: C-C in C#CC(C)(C)CF 122.2, Cl-Cl in chlorine, ClCl 57.8
  formed: C-Cl in CC(C)(Cl)CF 84.9, C-Cl in chloroacetylene, C#CCl 109.6